**Conformers (computed, isolated molecules, atoms numbered as in the SMILES, hydrogens last, machine-learned potential, ±0.1 kcal/mol)**

O[C@H](CCl)[C@@H](O)CF:

conformer: shape | ΔE (kcal/mol)
1: H9-O1-C2-C3 -52°; O1-C2-C3-Cl4 61°; O1-C2-C5-O6 -180°; C2-C5-O6-H14 170°; C2-C5-C7-F8 -176° | 0.00
2: H9-O1-C2-C3 48°; O1-C2-C3-Cl4 -58°; O1-C2-C5-O6 -179°; C2-C5-O6-H14 173°; C2-C5-C7-F8 -178° | 0.17
3: H9-O1-C2-C3 170°; O1-C2-C3-Cl4 180°; O1-C2-C5-O6 -54°; C2-C5-O6-H14 171°; C2-C5-C7-F8 -171°; hydrogen bond O1-H···O6 2.16 Å | 1.11
4: H9-O1-C2-C3 67°; O1-C2-C3-Cl4 177°; O1-C2-C5-O6 -49°; C2-C5-O6-H14 35°; C2-C5-C7-F8 -50°; hydrogen bond O6-H···O1 2.16 Å | 1.14
5: H9-O1-C2-C3 83°; O1-C2-C3-Cl4 160°; O1-C2-C5-O6 57°; C2-C5-O6-H14 -176°; C2-C5-C7-F8 175°; hydrogen bond O1-H···O6 2.15 Å | 1.63

FC(F)(F)O[C@@]1(Cl)Cc2n[nH]cc2C[C@@H]1OCc1ccsc1:

1: F1-C2-O5-C6 -77°; C2-O5-C6-Cl7 -81°; C14-C15-O16-C17 88°; C15-O16-C17-C18 66°; O16-C17-C18-C19 51° | 0.00
2: F1-C2-O5-C6 164°; C2-O5-C6-Cl7 -81°; C14-C15-O16-C17 149°; C15-O16-C17-C18 -47°; O16-C17-C18-C19 112° | 0.11
3: F1-C2-O5-C6 -79°; C2-O5-C6-Cl7 -81°; C14-C15-O16-C17 135°; C15-O16-C17-C18 164°; O16-C17-C18-C19 -57° | 0.51
4: F1-C2-O5-C6 165°; C2-O5-C6-Cl7 -80°; C14-C15-O16-C17 138°; C15-O16-C17-C18 -173°; O16-C17-C18-C19 61° | 0.78
5: F1-C2-O5-C6 45°; C2-O5-C6-Cl7 -81°; C14-C15-O16-C17 82°; C15-O16-C17-C18 68°; O16-C17-C18-C19 -144° | 0.79

FC(F)(F)O[C@@]1(Cl)Cc2n[nH]cc2C[C@H]1OCc1ccsc1:

1: F1-C2-O5-C6 -164°; C2-O5-C6-Cl7 77°; C14-C15-O16-C17 -85°; C15-O16-C17-C18 84°; O16-C17-C18-C19 47° | 0.00
2: F1-C2-O5-C6 168°; C2-O5-C6-Cl7 -83°; C14-C15-O16-C17 -79°; C15-O16-C17-C18 -69°; O16-C17-C18-C19 152° | 0.03
3: F1-C2-O5-C6 78°; C2-O5-C6-Cl7 77°; C14-C15-O16-C17 -79°; C15-O16-C17-C18 -166°; O16-C17-C18-C19 -157° | 0.87
4: F1-C2-O5-C6 -160°; C2-O5-C6-Cl7 76°; C14-C15-O16-C17 -57°; C15-O16-C17-C18 -56°; O16-C17-C18-C19 -64° | 0.96
5: F1-C2-O5-C6 -38°; C2-O5-C6-Cl7 77°; C14-C15-O16-C17 -58°; C15-O16-C17-C18 -52°; O16-C17-C18-C19 113° | 1.70

CC/C(=N\c1cnc([Si](C)(C)C)nn1)c1cnccc1[C@@H](N)Cl:

1: C1-C2-C3-N4 108°; C3-N4-C5-C6 132°; N7-C8-Si9-C10 -72°; C2-C3-C15-C16 -45°; C19-C20-C21-N22 -7° | 0.00
2: C1-C2-C3-N4 117°; C3-N4-C5-C6 -117°; N7-C8-Si9-C10 64°; C2-C3-C15-C16 -43°; C19-C20-C21-N22 -6° | 0.02
3: C1-C2-C3-N4 65°; C3-N4-C5-C6 -130°; N7-C8-Si9-C10 -26°; C2-C3-C15-C16 51°; C19-C20-C21-N22 107°; hydrogen bond N22-H···N4 2.09 Å | 0.89
4: C1-C2-C3-N4 103°; C3-N4-C5-C6 130°; N7-C8-Si9-C10 -85°; C2-C3-C15-C16 74°; C19-C20-C21-N22 -116° | 1.71
5: C1-C2-C3-N4 -84°; C3-N4-C5-C6 123°; N7-C8-Si9-C10 31°; C2-C3-C15-C16 -114°; C19-C20-C21-N22 -55° | 2.16